## Calculated electron affinities of radicals (isolated molecules, 298.15 K, machine-learned potential, ±0.02 eV)

radical                             anion                                electron affinity (eV)
[CH2]C(=O)NN1CC(C=O)CC1=O           [CH2-]C(=O)NN1CC(C=O)CC1=O           2.232
CC(=O)[N]N1CC(C=O)CC1=O             CC(=O)[N-]N1CC(C=O)CC1=O             2.863
CC(=O)NN1C[C](C=O)CC1=O             CC(=O)NN1C[C-](C=O)CC1=O             2.339
CC(=O)NN1CC(C=O)[CH]C1=O            CC(=O)NN1CC(C=O)[CH-]C1=O            2.556
[CH2]C(=O)NN1CC(CO)CC1=O            [CH2-]C(=O)NN1CC(CO)CC1=O            2.495
CC(=O)[N]N1CC(CO)CC1=O              CC(=O)[N-]N1CC(CO)CC1=O              2.990
CC(=O)NN1CC(C[O])CC1=O              CC(=O)NN1CC(C[O-])CC1=O              2.689
CC(=O)NN1CC(CO)[CH]C1=O             CC(=O)NN1CC(CO)[CH-]C1=O             2.074
[CH2]C(=O)NN1CC(Cl)CC1=O            [CH2-]C(=O)NN1CC(Cl)CC1=O            2.142
CC(=O)[N]N1CC(Cl)CC1=O              CC(=O)[N-]N1CC(Cl)CC1=O              2.805
[CH2]C(=O)NN1CC(N(C)C)CC1=O         [CH2-]C(=O)NN1CC(N(C)C)CC1=O         2.018
CC(=O)[N]N1CC(N(C)C)CC1=O           CC(=O)[N-]N1CC(N(C)C)CC1=O           2.627
CC(=O)NN1CC(N(C)C)[CH]C1=O          CC(=O)NN1CC(N(C)C)[CH-]C1=O          2.163
[CH2]C(=O)NN1CC(O)CC1=O             [CH2-]C(=O)NN1CC(O)CC1=O             2.353
CC(=O)[N]N1CC(O)CC1=O               CC(=O)[N-]N1CC(O)CC1=O               2.981
CC(=O)NN1CC([O])CC1=O               CC(=O)NN1CC([O-])CC1=O               2.760
CC(=O)NN1CC(O)[CH]C1=O              CC(=O)NN1CC(O)[CH-]C1=O              2.546
[CH2]C(=O)NN1CC(S)CC1=O             [CH2-]C(=O)NN1CC(S)CC1=O             2.330
CC(=O)[N]N1CC(S)CC1=O               CC(=O)[N-]N1CC(S)CC1=O               2.872
CC(=O)NN1CC([S])CC1=O               CC(=O)NN1CC([S-])CC1=O               2.802
CC(=O)NN1CC(S)[CH]C1=O              CC(=O)NN1CC(S)[CH-]C1=O              2.424
[CH2]C(=O)NN1CC([N+](=O)[O-])CC1=O  [CH2-]C(=O)NN1CC([N+](=O)[O-])CC1=O  2.275
CC(=O)[N]N1CC([N+](=O)[O-])CC1=O    CC(=O)[N-]N1CC([N+](=O)[O-])CC1=O    2.999
CC(=O)NN1CC([N+](=O)[O-])[CH]C1=O   CC(=O)NN1CC([N+](=O)[O-])[CH-]C1=O   2.919
[CH2]C(=O)NN1CC(c2ccccc2)CC1=O      [CH2-]C(=O)NN1CC(c2ccccc2)CC1=O      2.169
CC(=O)[N]N1CC(c2ccccc2)CC1=O        CC(=O)[N-]N1CC(c2ccccc2)CC1=O        2.753
CC(=O)NN1CC(c2ccccc2)[CH]C1=O       CC(=O)NN1CC(c2ccccc2)[CH-]C1=O       2.202
[CH2]C(=O)NN1CCCC1=O                [CH2-]C(=O)NN1CCCC1=O                1.975
CC(=O)[N]N1CCCC1=O                  CC(=O)[N-]N1CCCC1=O                  2.542
CC(=O)NN1CC[CH]C1=O                 CC(=O)NN1CC[CH-]C1=O                 1.981
[CH2]C(=O)OC1CC(=O)N(Br)C1          [CH2-]C(=O)OC1CC(=O)N(Br)C1          2.286
CC(=O)OC1[CH]C(=O)N(Br)C1           CC(=O)OC1[CH-]C(=O)N(Br)C1           2.598
[CH2]C(=O)OC1CC(=O)N(C(=O)O)C1      [CH2-]C(=O)OC1CC(=O)N(C(=O)O)C1      2.394
CC(=O)OC1[CH]C(=O)N(C(=O)O)C1       CC(=O)OC1[CH-]C(=O)N(C(=O)O)C1       3.123
CC(=O)OC1CC(=O)N(C([O])=O)C1        CC(=O)OC1CC(=O)N(C(=O)[O-])C1        3.917
[CH2]C(=O)OC1CC(=O)N(C(C)(C)C)C1    [CH2-]C(=O)OC1CC(=O)N(C(C)(C)C)C1    2.110